## Calculated electron affinities of radicals (gas phase, 298.15 K, ±2 kJ/mol)

radical: anion, electron affinity (kJ/mol)
- C=C(C)C=C[C](C=O)CC: C=C(C)C=C[C-](C=O)CC, 186
- C=C(C)C=C[C](C=O)c1ccc(C)cc1: C=C(C)C=C[C-](C=O)c1ccc(C)cc1, 203
- C=C(C)C=CC([CH]C(=O)O)C=O: C=C(C)C=CC(C=O)[CH-]C(=O)O, 224
- C=C(C)C=C[C](C=O)CC(=O)O: C=C(C)C=C[C-](C=O)CC(=O)O, 247
- C=C(C)C=CC(C=O)CC([O])=O: C=C(C)C=CC(C=O)CC(=O)[O-], 370